Distorted molecules, computed positions (pm), relaxed positions (pm), forces (nN, ±0.014) and work on the way back, half of force times distance (zJ). Atoms in the order of the SMILES, hydrogens last

C=C/C=C(\OC(C)=O)C(=O)Br:

atom x y z x0 y0 z0 Fx Fy Fz work
C1 -119.6 -249.2 180.8 -124.6 -258.7 181.5 -9.975 -26.048 11.775 153
C2 -88.7 -167.1 106.4 -92.9 -158.0 99.0 5.019 21.594 -22.851 172
C3 -28.7 -44.6 143.5 -24.8 -39.4 146.3 4.805 6.063 -0.250 25
C4 19.6 68.1 61.6 9.9 63.1 67.1 -6.078 -9.095 8.216 75
O5 -26.9 61.6 -60.8 -26.3 64.5 -66.2 3.108 0.837 -5.009 16
C6 81.8 58.6 -148.7 78.4 61.1 -155.2 -2.459 1.157 -9.719 37
C7 32.6 83.1 -298.3 28.8 85.4 -294.1 -4.812 -0.594 3.092 15
O8 198.8 42.4 -140.1 191.1 41.0 -120.9 0.490 -0.549 4.456 41
C9 68.2 186.0 116.3 76.6 187.6 110.3 7.613 10.391 -4.092 53
O10 109.1 290.3 42.4 94.8 281.8 40.4 -4.413 -8.508 6.133 62
Br11 135.9 174.8 301.3 135.0 191.5 296.3 -0.826 0.498 -1.159 7
H12 -100.9 -247.4 279.9 -100.3 -254.6 286.8 0.996 0.068 5.079 18
H13 -168.3 -355.3 142.6 -175.1 -346.9 145.2 1.669 4.635 1.739 16
H14 -119.0 -158.1 -1.6 -117.8 -163.2 -6.0 0.622 -1.652 1.403 1
H15 -1.6 -43.9 246.9 -0.8 -32.2 251.3 0.262 0.830 0.916 7
H16 108.2 58.3 -370.3 109.6 68.7 -364.5 0.507 0.354 0.020 2
H17 -10.3 185.1 -303.2 -6.1 188.2 -301.1 1.394 -0.359 -0.252 2
H18 -62.9 24.7 -319.6 -55.2 20.0 -315.7 2.076 0.375 0.505 8

Sum of the work: 710 zJ. Energy above the relaxed shape: 698 zJ

N#CCC(=S)OCOc1ccccc1:

atom x y z x0 y0 z0 Fx Fy Fz work
N1 -247.8 -106.4 227.3 -240.2 -113.5 233.9 9.214 -6.908 -0.235 59
C2 -151.2 -184.3 219.4 -163.0 -197.6 215.9 -7.666 3.745 -2.032 24
C3 -60.9 -304.2 169.1 -65.6 -303.2 188.1 -3.408 -0.461 20.399 202
C4 -11.0 -295.8 46.3 -10.9 -287.5 47.6 6.312 18.147 5.424 79
S5 -39.4 -389.8 -54.5 -31.4 -397.1 -70.6 -2.940 -15.133 -18.050 189
O6 49.8 -163.6 39.4 53.1 -171.9 38.5 -0.190 -2.083 1.654 8
C7 104.4 -126.4 -81.9 101.7 -132.6 -91.8 -4.631 -6.500 -7.051 61
O8 181.1 -19.3 -84.0 166.1 -12.3 -78.1 -2.159 4.176 1.639 36
C9 102.4 95.2 -69.4 88.3 101.5 -69.0 -2.090 2.962 0.537 24
C10 169.5 215.2 -88.8 155.6 221.0 -92.0 -2.087 -1.377 0.124 10
C11 82.8 322.1 -85.9 86.6 340.9 -84.5 0.387 12.407 -0.609 117
C12 -57.9 336.4 -64.7 -49.4 342.0 -54.4 10.491 -5.623 0.551 32
C13 -103.0 217.7 -18.8 -115.2 222.1 -31.1 -15.888 10.552 -0.574 124
C14 -47.6 107.3 -35.1 -47.0 100.7 -37.7 12.487 -14.094 -1.441 52
H15 -112.8 -406.2 210.6 -112.7 -400.5 198.1 1.777 4.118 -2.676 29
H16 31.5 -293.8 246.7 16.4 -295.1 259.5 -2.839 -0.485 -2.454 6
H17 163.2 -205.5 -123.3 174.3 -206.2 -125.1 1.144 -1.336 0.344 7
H18 13.1 -132.0 -168.0 16.3 -128.1 -159.4 2.952 1.583 3.362 22
H19 274.7 224.7 -114.1 261.0 217.8 -115.7 -0.450 -0.129 0.412 3
H20 127.2 438.4 -90.2 138.9 433.7 -102.7 -0.719 -5.209 -0.698 12
H21 -110.6 420.7 -70.9 -103.1 435.5 -48.4 -2.547 5.071 -0.184 26
H22 -224.0 235.7 -11.2 -220.2 221.5 -5.7 4.261 -2.672 1.068 30
H23 -88.3 11.8 -15.2 -99.5 9.1 -15.3 -1.414 -0.753 0.492 9

Sum of the work: 1159 zJ. Energy above the relaxed shape: 1123 zJ

C#CCC[C@H](OC(C)=O)[S@](C)=O:

atom x y z x0 y0 z0 Fx Fy Fz work
C1 8.9 -155.4 333.3 11.9 -168.1 317.0 6.198 -5.535 -33.608 318
C2 38.9 -210.8 220.6 38.3 -199.6 203.6 -3.248 4.780 0.393 24
C3 52.0 -221.5 47.5 70.8 -231.3 64.7 10.960 -4.132 9.852 208
C4 167.0 -105.1 -1.9 151.1 -120.2 -3.4 -22.213 -8.177 -12.660 248
C5 87.7 17.0 -1.6 79.5 13.1 -0.1 -3.130 -0.081 -5.696 9
O6 -54.2 2.7 -62.8 -45.4 -1.9 -66.7 3.699 -2.138 -2.878 27
C7 -167.8 60.4 -14.7 -153.2 58.3 -10.2 9.041 1.275 7.645 82
C8 -279.4 39.9 -95.3 -277.0 25.6 -87.6 0.328 -9.649 1.983 77
O9 -156.3 112.0 94.6 -147.4 127.9 87.5 -2.264 0.860 -0.437 -2
S10 196.2 125.6 -87.7 188.6 134.7 -83.3 -3.272 8.028 3.065 56
C11 67.6 270.4 -108.6 69.0 267.1 -98.8 -18.101 -23.883 13.680 94
O12 223.8 99.3 -224.7 215.3 84.7 -220.2 1.200 -2.965 -4.631 6
H13 -3.8 -153.4 417.1 -11.9 -141.6 417.0 -3.898 1.197 26.219 22
H14 140.6 -334.6 62.3 128.0 -324.0 60.9 -4.550 4.782 -1.625 55
H15 -34.7 -251.9 -6.0 -21.4 -248.5 9.3 -0.790 0.547 -0.412 -7
H16 166.7 -153.6 -111.5 170.3 -146.9 -107.3 1.319 2.715 3.082 18
H17 246.4 -116.3 40.1 247.4 -108.1 46.4 14.329 -1.252 8.349 28
H18 69.9 46.9 91.9 63.4 49.7 101.3 -0.649 2.950 5.967 34
H19 -282.5 -82.2 -85.4 -292.8 -82.1 -87.5 -0.739 4.532 -1.357 5
H20 -252.9 68.7 -186.9 -264.9 57.0 -191.1 0.216 1.461 -6.328 3
H21 -358.5 79.0 -48.0 -361.9 75.8 -42.6 -4.943 2.407 1.630 9
H22 112.6 335.7 -136.8 122.0 350.5 -143.7 14.702 21.663 -11.189 268
H23 -33.2 228.5 -169.4 -10.7 233.8 -165.0 5.235 2.092 2.331 70
H24 34.3 302.7 0.7 30.5 293.7 -0.6 0.568 -1.478 -3.375 8

Sum of the work: 1660 zJ. Energy above the relaxed shape: 1675 zJ